## Conformers (computed, isolated molecules, atoms numbered as in the SMILES, hydrogens last, ±0.004 eV)

### C=C[C@@H](OC/C=C/C(F)(F)F)c1ccccc1

conformer,shape,energy above the lowest (eV)
1,C1-C2-C3-O4 2°; C2-C3-O4-C5 -169°; C3-O4-C5-C6 -174°; O4-C5-C6-C7 5°; C6-C7-C8-F9 124°,0.000
2,C1-C2-C3-O4 123°; C2-C3-O4-C5 -170°; C3-O4-C5-C6 -178°; O4-C5-C6-C7 1°; C6-C7-C8-F9 121°,0.010
3,C1-C2-C3-O4 122°; C2-C3-O4-C5 -163°; C3-O4-C5-C6 83°; O4-C5-C6-C7 6°; C6-C7-C8-F9 120°,0.018
4,C1-C2-C3-O4 120°; C2-C3-O4-C5 -78°; C3-O4-C5-C6 -83°; O4-C5-C6-C7 -6°; C6-C7-C8-F9 122°,0.020
5,C1-C2-C3-O4 123°; C2-C3-O4-C5 -69°; C3-O4-C5-C6 -179°; O4-C5-C6-C7 0°; C6-C7-C8-F9 120°,0.022

### C=C[C@@H](OC/C=C\C(F)(F)F)c1ccccc1

conformer,shape,energy above the lowest (eV)
1,C1-C2-C3-O4 0°; C2-C3-O4-C5 -171°; C3-O4-C5-C6 179°; O4-C5-C6-C7 -147°; C6-C7-C8-F9 -166°,0.000
2,C1-C2-C3-O4 -2°; C2-C3-O4-C5 -172°; C3-O4-C5-C6 178°; O4-C5-C6-C7 164°; C6-C7-C8-F9 22°,0.001
3,C1-C2-C3-O4 118°; C2-C3-O4-C5 -71°; C3-O4-C5-C6 -73°; O4-C5-C6-C7 146°; C6-C7-C8-F9 164°,0.005
4,C1-C2-C3-O4 124°; C2-C3-O4-C5 -170°; C3-O4-C5-C6 179°; O4-C5-C6-C7 153°; C6-C7-C8-F9 -80°,0.016
5,C1-C2-C3-O4 -1°; C2-C3-O4-C5 -169°; C3-O4-C5-C6 73°; O4-C5-C6-C7 -141°; C6-C7-C8-F9 -93°,0.020

### CC(=O)O[C@@H](CC1CC1)C(C)C

conformer,shape,energy above the lowest (eV)
1,C1-C2-O4-C5 -179°; C2-O4-C5-C6 84°; O4-C5-C6-C7 -179°; C5-C6-C7-C8 77°; O4-C5-C10-C11 -63°,0.000
2,C1-C2-O4-C5 -176°; C2-O4-C5-C6 101°; O4-C5-C6-C7 -59°; C5-C6-C7-C8 89°; O4-C5-C10-C11 -179°,0.002
3,C1-C2-O4-C5 178°; C2-O4-C5-C6 125°; O4-C5-C6-C7 -67°; C5-C6-C7-C8 -151°; O4-C5-C10-C11 -63°,0.019
4,C1-C2-O4-C5 -179°; C2-O4-C5-C6 81°; O4-C5-C6-C7 65°; C5-C6-C7-C8 -156°; O4-C5-C10-C11 61°,0.025
5,C1-C2-O4-C5 -179°; C2-O4-C5-C6 80°; O4-C5-C6-C7 -149°; C5-C6-C7-C8 77°; O4-C5-C10-C11 63°,0.051

### COc1cccc(C#Cc2cc3ccccc3cn2)c1

conformer,shape,energy above the lowest (eV)
1,C1-O2-C3-C4 180°,0.000
2,C1-O2-C3-C4 179°,0.009
3,C1-O2-C3-C4 0°,0.017
4,C1-O2-C3-C4 2°,0.021
5,C1-O2-C3-C4 179°,0.021